Enthalpies of isomers, calculated (gas phase, 298.15 K, ±0.012 eV)

C11H22FNO:

isomer,relative enthalpy (eV)
CC(C)ON[C@]1(C)CCCC[C@H](F)C1,0.000
CC(C)ON[C@]1(C)CCCC[C@@H](F)C1,0.059

C14H17NO5:

isomer,relative enthalpy (eV)
COC(=O)c1cccc(OC(=O)[C@]2(OC)CC[C@@H]2N)c1,0.000
COC(=O)c1cccc(OC(=O)[C@]2(OC)CC[C@H]2N)c1,0.040

C14H13NOS:

isomer,relative enthalpy (eV)
C=C[C@H](S/C=C/c1ccncc1)c1ccco1,0.000
C=C[C@H](S/C=C\c1ccncc1)c1ccco1,0.028